## Computed geometry (isolated molecules, Å, at the energy minimum)

16
C4H8N2O2
C 0.289 -0.761 1.423
N 0.443 0.353 2.175
H -0.208 -1.287 -2.301
O -0.873 2.116 0.206
H -1.048 -1.635 0.014
H -0.032 1.201 1.904
H -1.675 -0.139 0.760
H -0.022 1.971 -1.636
N -0.316 0.140 -0.774
H 1.294 -1.052 -1.392
C -0.795 -0.636 0.356
H 1.221 0.390 2.808
H 0.757 0.177 -2.552
C -0.407 1.484 -0.730
C 0.424 -0.547 -1.812
O 0.950 -1.774 1.552

Structure: CN(C=O)CC(N)=O

36
C12H16F3NO4
C -0.608 2.692 2.432
F 3.883 -0.500 0.081
C -0.345 0.475 -0.621
C -0.033 -1.986 -0.410
O 1.814 -0.956 0.763
C 1.311 -1.295 -0.564
H 2.053 -1.904 -1.075
H 0.468 2.831 2.503
H -3.139 -0.310 -0.361
C 3.117 -1.169 0.956
H 0.772 -0.248 -2.330
C 0.970 -0.007 -1.285
O -2.769 -2.216 -0.905
H -1.046 -3.587 0.591
C -0.057 -3.136 0.578
C -1.164 1.163 -1.720
H 0.665 -3.905 0.300
H -1.356 2.889 -2.932
H 1.761 0.740 -1.243
H -1.059 -0.722 1.007
H 0.186 -2.791 1.582
C -0.953 2.631 -1.958
H -1.103 3.659 2.440
C -2.422 -1.128 -0.513
C -1.021 1.947 1.192
H -1.476 3.194 -1.186
H -0.301 -2.362 -1.401
O -2.187 1.836 0.845
H -0.954 2.133 3.300
F 3.452 -2.457 0.846
C -0.997 -0.839 -0.079
F 3.432 -0.760 2.174
H 0.890 1.310 0.876
O -1.870 0.487 -2.432
H 0.104 2.888 -1.899
N -0.017 1.402 0.450

Structure: CC(=O)N[C@@]1(C(C)=O)C[C@@H](OC(F)(F)F)[C@@H](C)[C@@H]1C=O

36
C12H16F3NO4
C 1.014 0.192 0.785
H 3.367 2.109 -1.025
O 1.500 -2.360 -0.888
F -1.218 3.971 -1.173
O -0.010 2.208 -0.886
C 2.771 1.913 -0.135
H 0.514 -2.524 2.131
H 2.250 2.832 0.120
H -4.247 -1.207 0.341
H 1.194 2.086 1.895
H -1.464 -0.202 1.497
H -0.361 -3.608 1.056
C -0.001 -0.766 0.080
C -3.536 -1.676 1.020
H 1.079 1.289 -2.403
C 0.738 -2.122 0.021
H -1.217 0.055 -1.544
C 0.572 -3.061 1.186
H -3.881 -2.687 1.217
C -0.177 -0.180 -1.345
O -0.589 1.276 2.274
C -2.198 -1.742 0.332
H 0.163 -0.908 -2.078
C 1.813 0.765 -0.407
F -1.348 2.409 -2.655
H 1.401 -3.761 1.192
N -1.246 -0.901 0.804
C 0.708 1.054 -1.407
H 2.372 -0.075 -0.826
H 1.696 -0.371 1.437
O -1.970 -2.503 -0.598
C 0.477 1.273 1.703
H -3.504 -1.108 1.946
F 0.411 3.630 -2.542
C -0.531 3.033 -1.799
H 3.458 1.666 0.675

Structure: CC(=O)N[C@@]1(C(C)=O)C[C@@H](OC(F)(F)F)[C@@H](C)[C@H]1C=O

36
C12H16F3NO4
C 2.095 -1.359 -2.294
C -0.186 -0.241 1.701
C -2.733 0.045 1.650
C 0.363 1.376 -2.197
F 1.511 2.008 3.779
C -1.299 -0.598 -0.434
H -1.275 1.229 0.647
H -0.444 -0.913 2.515
H -3.570 0.370 1.032
H -2.712 0.675 2.540
O -0.188 0.743 -3.081
C 0.233 -0.549 -0.675
H 0.137 3.301 -3.056
H 2.792 -1.000 -1.539
O -1.631 -2.677 0.705
H -2.910 -0.982 1.961
H 1.042 1.373 -0.264
H 0.850 3.345 -1.425
H -1.819 -0.111 -1.257
H 2.042 -0.613 -3.087
H 0.761 -1.977 0.850
H 1.810 2.806 -2.807
O 0.025 -2.499 -2.011
H 2.436 -2.300 -2.713
C 0.813 2.804 -2.368
F 1.971 -0.067 3.414
N 0.664 0.801 -1.000
H 1.813 -0.554 0.854
C -1.803 -2.024 -0.300
O 0.376 0.979 2.261
C 0.718 -1.550 -1.724
C -1.423 0.175 0.893
C 0.987 0.842 3.443
H -2.385 -2.423 -1.140
C 0.790 -0.898 0.714
F 0.149 0.464 4.412

Structure: CC(=O)N[C@@]1(C(C)=O)C[C@@H](OC(F)(F)F)[C@H](C)[C@@H]1C=O